Calculated vibrations (gas phase, harmonic):

Sc1cccc(/C=C/Cl)c1, C8H7ClS

Harmonic vibrations (cm^-1): 12, 98, 104, 113, 182, 236, 274, 287, 403, 435, 440, 560, 612, 692, 706, 781, 818, 872, 892, 893, 903, 943, 961, 988, 1014, 1110, 1139, 1194, 1226, 1275, 1308, 1329, 1350, 1444, 1521, 1616, 1638, 1667, 2719, 3170, 3174, 3184, 3194, 3207, 3223
Zero-point energy: 77.1 kcal/mol
Entropy at 298.15 K (vibrations below 60 cm^-1 counted as 60): 419.7 J/(mol K)
Rotational constants (GHz): 2.544, 0.378, 0.329

Sc1cccc(/C=C\Cl)c1, C8H7ClS

Harmonic vibrations (cm^-1): 20, 99, 117, 156, 193, 216, 320, 395, 415, 454, 477, 574, 672, 686, 696, 734, 777, 806, 895, 907, 917, 945, 951, 990, 1014, 1114, 1134, 1190, 1212, 1248, 1312, 1349, 1384, 1462, 1510, 1615, 1638, 1668, 2718, 3155, 3180, 3187, 3205, 3224, 3225
Zero-point energy: 77.4 kcal/mol
Entropy at 298.15 K (vibrations below 60 cm^-1 counted as 60): 411.3 J/(mol K)
Rotational constants (GHz): 1.413, 0.637, 0.446

CS(=O)(=O)C(=O)C(=O)B(O)O, C3H5BO6S

Harmonic vibrations (cm^-1): 29, 57, 91, 108, 165, 178, 199, 232, 267, 290, 339, 346, 397, 451, 532, 552, 565, 617, 635, 689, 726, 784, 857, 972, 973, 1040, 1068, 1171, 1194, 1353, 1362, 1392, 1454, 1458, 1521, 1720, 1754, 3068, 3172, 3192, 3817, 3828
Zero-point energy: 63.8 kcal/mol
Entropy at 298.15 K (vibrations below 60 cm^-1 counted as 60): 452.2 J/(mol K)
Rotational constants (GHz): 2.022, 0.593, 0.506

Fc1ccccc1-c1ccccc1, C12H9F

Harmonic vibrations (cm^-1): 57, 86, 110, 213, 261, 299, 338, 411, 443, 496, 518, 561, 573, 620, 628, 709, 731, 739, 769, 784, 839, 860, 877, 935, 964, 990, 996, 1006, 1015, 1028, 1054, 1066, 1101, 1130, 1172, 1174, 1203, 1246, 1282, 1299, 1321, 1332, 1359, 1470, 1494, 1520, 1548, 1619, 1634, 1652, 1664, 3178, 3184, 3186, 3194, 3196, 3203, 3208, 3210, 3218
Zero-point energy: 108.6 kcal/mol
Entropy at 298.15 K (vibrations below 60 cm^-1 counted as 60): 410.3 J/(mol K)
Rotational constants (GHz): 1.902, 0.533, 0.442

CS[C@@]12CCC[C@@H]([Si](C)(C)C)[C@H]1CN[C@@H]1CCCC[C@H]12, C17H33NSSi

Harmonic vibrations (cm^-1): 60, 65, 78, 99, 126, 140, 157, 163, 177, 183, 187, 196, 202, 206, 210, 216, 224, 233, 241, 254, 276, 285, 312, 340, 345, 384, 396, 423, 425, 439, 468, 498, 542, 551, 570, 603, 610, 668, 680, 686, 695, 704, 741, 772, 774, 801, 817, 842, 856, 858, 861, 868, 873, 881, 892, 912, 917, 962, 973, 977, 985, 997, 1013, 1036, 1067, 1072, 1082, 1092, 1099, 1116, 1121, 1130, 1137, 1160, 1181, 1186, 1206, 1222, 1245, 1252, 1266, 1269, 1277, 1282, 1286, 1290, 1296, 1310, 1318, 1331, 1337, 1348, 1355, 1363, 1371, 1375, 1376, 1380, 1391, 1394, 1399, 1404, 1429, 1457, 1462, 1465, 1469, 1474, 1475, 1481, 1484, 1485, 1491, 1492, 1495, 1498, 1500, 1505, 1509, 1512, 2930, 2959, 2970, 2984, 2989, 3001, 3010, 3018, 3019, 3020, 3023, 3024, 3024, 3024, 3042, 3046, 3053, 3063, 3064, 3073, 3076, 3081, 3091, 3096, 3100, 3101, 3102, 3104, 3127, 3129, 3133, 3143, 3509
Zero-point energy: 299.5 kcal/mol
Entropy at 298.15 K (vibrations below 60 cm^-1 counted as 60): 630.2 J/(mol K)
Rotational constants (GHz): 0.542, 0.204, 0.186

CS[C@@]12CCC[C@@H]([Si](C)(C)C)[C@H]1CN[C@H]1CCCC[C@@H]12, C17H33NSSi

Harmonic vibrations (cm^-1): 32, 44, 83, 85, 107, 114, 137, 150, 168, 170, 181, 190, 195, 207, 213, 226, 228, 229, 244, 249, 258, 273, 290, 316, 349, 363, 390, 411, 433, 436, 444, 465, 528, 539, 588, 596, 632, 667, 682, 694, 695, 713, 730, 746, 769, 775, 794, 815, 858, 859, 861, 869, 874, 888, 902, 910, 922, 955, 962, 973, 986, 989, 1011, 1024, 1055, 1073, 1080, 1085, 1095, 1119, 1133, 1134, 1157, 1161, 1184, 1186, 1188, 1225, 1239, 1262, 1270, 1276, 1284, 1286, 1289, 1294, 1313, 1319, 1323, 1328, 1342, 1351, 1352, 1365, 1369, 1373, 1381, 1387, 1388, 1392, 1396, 1401, 1422, 1456, 1458, 1463, 1469, 1472, 1473, 1479, 1480, 1485, 1490, 1492, 1495, 1497, 1501, 1506, 1511, 1518, 2906, 2945, 2987, 3010, 3016, 3017, 3020, 3021, 3023, 3024, 3024, 3025, 3034, 3038, 3043, 3050, 3069, 3071, 3074, 3077, 3081, 3087, 3090, 3099, 3100, 3102, 3106, 3112, 3120, 3124, 3127, 3136, 3552
Zero-point energy: 299.2 kcal/mol
Entropy at 298.15 K (vibrations below 60 cm^-1 counted as 60): 641.5 J/(mol K)
Rotational constants (GHz): 0.514, 0.198, 0.179